Reaction energies (calculated, gas phase, 298.15 K, from a machine-learned potential, ±3 kJ/mol):

reaction	heat of reaction (kJ/mol)
Oc1ccnc(S)c1 + chlorine, ClCl ⇌ Oc1cc(S)nc(Cl)c1 + hydrogen chloride, Cl	-126.7
C=C(C)C=C=CCC#N + hydrogen bromide, Br ⇌ C=C(C)CC(Br)=CCC#N	-102.2
ON1CCC(C2CC2)C1 + chlorine, ClCl ⇌ ON1CCC(Cl)(C2CC2)C1 + hydrogen chloride, Cl	-134.5
O=CC1CN=NN1 + methylamine, CN ⇌ CN=CC1CN=NN1 + water, O	-22.7
CN(C)N1CCCC1=O + chlorine, ClCl ⇌ CN(C)N1CCC(Cl)C1=O + hydrogen chloride, Cl	-116.7
C=C(C)C1C=C1C1CC1 + bromine, BrBr ⇌ C=C(C)C1C(Br)C1(Br)C1CC1	-185.2
CC=CCOP(=O)(O)O + chlorine, ClCl ⇌ CC=CC(Cl)OP(=O)(O)O + hydrogen chloride, Cl	-122.0
FCS + chlorine, ClCl ⇌ FC(S)Cl + hydrogen chloride, Cl	-114.1
CC(C)(C)CC=CCS + hydrogen bromide, Br ⇌ CC(C)(C)CCC(Br)CS	-68.2
CC(C)(C)CNCCO + chlorine, ClCl ⇌ CC(C)(C)CNCC(O)Cl + hydrogen chloride, Cl	-150.9
COOC(=O)CBr + methane, C ⇌ bromomethane, CBr + COOC(C)=O	-6.1
CC(=O)OCO + methane, C ⇌ ethane, CC + O=COCO	43.6